**Conformers, calculated (isolated molecules, atoms numbered as in the SMILES, hydrogens last, ±0.4 kJ/mol)**

**C/C(=C\c1ccc(N)cc1)[C@H]1CO1**

conformer: shape | ΔE (kJ/mol)
- 1: C2-C3-C4-C5 34°; C6-C7-N8-H20 -27°; C1-C2-C11-C12 -28° | 0.00
- 2: C2-C3-C4-C5 -149°; C6-C7-N8-H20 -26°; C1-C2-C11-C12 -29° | 0.04
- 3: C2-C3-C4-C5 -36°; C6-C7-N8-H20 28°; C1-C2-C11-C12 108° | 4.18
- 4: C2-C3-C4-C5 144°; C6-C7-N8-H20 157°; C1-C2-C11-C12 -135° | 9.68

**COC(=O)[C@H]1C=C(c2ccco2)C1**

- 1: C1-O2-C3-O4 1°; O2-C3-C5-C6 81°; C6-C7-C8-C9 180° | 0.00
- 2: C1-O2-C3-O4 1°; O2-C3-C5-C6 88°; C6-C7-C8-C9 -180° | 0.10
- 3: C1-O2-C3-O4 -2°; O2-C3-C5-C6 -74°; C6-C7-C8-C9 -180° | 3.61
- 4: C1-O2-C3-O4 1°; O2-C3-C5-C6 81°; C6-C7-C8-C9 2° | 4.48